**Conformers (calculated, gas phase, atoms numbered as in the SMILES, hydrogens last, machine-learned potential, ±0.1 kcal/mol)**

C#C[C@@H](N)C(=O)NCCC#N:

| conformer | shape | ΔE (kcal/mol) |
| --- | --- | --- |
| 1 | C2-C3-N4-H14 43°; C2-C3-C5-O6 36°; C3-C5-N7-C8 178°; C5-N7-C8-C9 -73°; N7-C8-C9-C10 -59° | 0.00 |
| 2 | C2-C3-N4-H14 -38°; C2-C3-C5-O6 81°; C3-C5-N7-C8 -178°; C5-N7-C8-C9 72°; N7-C8-C9-C10 58° | 0.05 |
| 3 | C2-C3-N4-H14 38°; C2-C3-C5-O6 42°; C3-C5-N7-C8 -174°; C5-N7-C8-C9 72°; N7-C8-C9-C10 61° | 0.24 |
| 4 | C2-C3-N4-H14 -36°; C2-C3-C5-O6 78°; C3-C5-N7-C8 174°; C5-N7-C8-C9 -74°; N7-C8-C9-C10 -63° | 0.45 |

C#C[C@@H](N)C(=O)NCCO:

| conformer | shape | ΔE (kcal/mol) |
| --- | --- | --- |
| 1 | C2-C3-N4-H13 -155°; C2-C3-C5-O6 79°; C3-C5-N7-C8 173°; C5-N7-C8-C9 62°; N7-C8-C9-O10 -86°; hydrogen bond N7-H···N4 2.15 Å; hydrogen bond O10-H···O6 1.85 Å | 0.00 |
| 2 | C2-C3-N4-H13 -154°; C2-C3-C5-O6 78°; C3-C5-N7-C8 -178°; C5-N7-C8-C9 -63°; N7-C8-C9-O10 85°; hydrogen bond N7-H···N4 2.15 Å; hydrogen bond O10-H···O6 1.86 Å | 0.01 |
| 3 | C2-C3-N4-H13 164°; C2-C3-C5-O6 -155°; C3-C5-N7-C8 178°; C5-N7-C8-C9 83°; N7-C8-C9-O10 61° | 1.21 |
| 4 | C2-C3-N4-H13 -82°; C2-C3-C5-O6 48°; C3-C5-N7-C8 -174°; C5-N7-C8-C9 -81°; N7-C8-C9-O10 -61°; hydrogen bond N7-H···N4 2.14 Å | 1.55 |
| 5 | C2-C3-N4-H13 -76°; C2-C3-C5-O6 40°; C3-C5-N7-C8 -177°; C5-N7-C8-C9 80°; N7-C8-C9-O10 -178° | 2.32 |

C#C[C@@H](N)C(=O)NCCc1ccccc1:

| conformer | shape | ΔE (kcal/mol) |
| --- | --- | --- |
| 1 | C2-C3-N4-H18 47°; C2-C3-C5-O6 35°; C3-C5-N7-C8 167°; C5-N7-C8-C9 -62°; N7-C8-C9-C10 -47°; hydrogen bond N7-H···N4 2.11 Å | 0.00 |
| 2 | C2-C3-N4-H18 49°; C2-C3-C5-O6 -153°; C3-C5-N7-C8 -178°; C5-N7-C8-C9 81°; N7-C8-C9-C10 60° | 0.22 |
| 3 | C2-C3-N4-H18 171°; C2-C3-C5-O6 -171°; C3-C5-N7-C8 173°; C5-N7-C8-C9 -78°; N7-C8-C9-C10 -58° | 1.22 |
| 4 | C2-C3-N4-H18 41°; C2-C3-C5-O6 42°; C3-C5-N7-C8 -174°; C5-N7-C8-C9 78°; N7-C8-C9-C10 -177° | 1.54 |
| 5 | C2-C3-N4-H18 -77°; C2-C3-C5-O6 41°; C3-C5-N7-C8 -178°; C5-N7-C8-C9 -79°; N7-C8-C9-C10 176° | 1.59 |

C#C[C@@H](N)C(=O)NCNC(C)=O:

| conformer | shape | ΔE (kcal/mol) |
| --- | --- | --- |
| 1 | C2-C3-N4-H15 43°; C2-C3-C5-O6 35°; C3-C5-N7-C8 177°; C5-N7-C8-N9 -69°; N7-C8-N9-C10 -72° | 0.00 |
| 2 | C2-C3-N4-H15 42°; C2-C3-C5-O6 37°; C3-C5-N7-C8 176°; C5-N7-C8-N9 -65°; N7-C8-N9-C10 -70° | 0.02 |
| 3 | C2-C3-N4-H15 -75°; C2-C3-C5-O6 44°; C3-C5-N7-C8 -172°; C5-N7-C8-N9 67°; N7-C8-N9-C10 76° | 0.05 |
| 4 | C2-C3-N4-H15 53°; C2-C3-C5-O6 -166°; C3-C5-N7-C8 173°; C5-N7-C8-N9 -72°; N7-C8-N9-C10 -73° | 0.14 |
| 5 | C2-C3-N4-H15 -157°; C2-C3-C5-O6 82°; C3-C5-N7-C8 -177°; C5-N7-C8-N9 67°; N7-C8-N9-C10 73° | 0.27 |

C#C[C@@H](N)C(=O)NCS:

| conformer | shape | ΔE (kcal/mol) |
| --- | --- | --- |
| 1 | C2-C3-N4-H12 41°; C2-C3-C5-O6 45°; C3-C5-N7-C8 -172°; C5-N7-C8-S9 75°; N7-C8-S9-H17 -70° | 0.00 |
| 2 | C2-C3-N4-H12 167°; C2-C3-C5-O6 -157°; C3-C5-N7-C8 -178°; C5-N7-C8-S9 76°; N7-C8-S9-H17 -70° | 0.01 |
| 3 | C2-C3-N4-H12 -38°; C2-C3-C5-O6 85°; C3-C5-N7-C8 -176°; C5-N7-C8-S9 75°; N7-C8-S9-H17 -70° | 0.14 |
| 4 | C2-C3-N4-H12 -39°; C2-C3-C5-O6 77°; C3-C5-N7-C8 172°; C5-N7-C8-S9 -76°; N7-C8-S9-H17 69° | 0.31 |
| 5 | C2-C3-N4-H12 168°; C2-C3-C5-O6 -164°; C3-C5-N7-C8 171°; C5-N7-C8-S9 -76°; N7-C8-S9-H17 71° | 0.31 |

C#C[C@@H](N)C(=O)NC[N+](=O)[O-]:

| conformer | shape | ΔE (kcal/mol) |
| --- | --- | --- |
| 1 | C2-C3-N4-H14 -159°; C2-C3-C5-O6 85°; C3-C5-N7-C8 -171°; C5-N7-C8-N9 80°; N7-C8-N9-O10 -178°; hydrogen bond N7-H···N4 2.16 Å | 0.00 |
| 2 | C2-C3-N4-H14 -70°; C2-C3-C5-O6 27°; C3-C5-N7-C8 170°; C5-N7-C8-N9 -79°; N7-C8-N9-O10 177°; hydrogen bond N7-H···N4 2.13 Å | 0.20 |
| 3 | C2-C3-N4-H14 -79°; C2-C3-C5-O6 43°; C3-C5-N7-C8 -167°; C5-N7-C8-N9 80°; N7-C8-N9-O10 2° | 0.29 |
| 4 | C2-C3-N4-H14 167°; C2-C3-C5-O6 -155°; C3-C5-N7-C8 -176°; C5-N7-C8-N9 78°; N7-C8-N9-O10 7° | 0.76 |
| 5 | C2-C3-N4-H14 -155°; C2-C3-C5-O6 79°; C3-C5-N7-C8 169°; C5-N7-C8-N9 -81°; N7-C8-N9-O10 -3° | 1.04 |